# Computed heats of reaction (isolated molecules, 298.15 K, from a machine-learned potential, ±3 kJ/mol)

reaction	type	heat of reaction (kJ/mol)
C#Cc1cnccc1C=C + hydrogen ([H][H]) → C=Cc1ccncc1C=C	hydrogenation of the C#C bond to C=C	-166
C#Cc1cnccc1C=C + chlorine (ClCl) → C#Cc1c(C=C)ccnc1Cl + hydrogen chloride (Cl)	chlorination of the aromatic ring	-123
B(Cc1ccccc1)Cc1ccco1 + nitric acid (O[N+](=O)[O-]) → O=[N+]([O-])c1ccc(CBCc2ccccc2)o1 + water (O)	nitration of the aromatic ring with nitric acid	-119
B(Cc1ccccc1)Cc1ccco1 + chlorine (ClCl) → Clc1ccc(CBCc2ccccc2)o1 + hydrogen chloride (Cl)	chlorination of the aromatic ring	-114
CNC(=O)c1cccc(S)c1 + water (O) → methylamine (CN) + O=C(O)c1cccc(S)c1	hydrolysis of the C(=O)-N bond	25
CNC(=O)c1cccc(S)c1 + chlorine (ClCl) → O=C(NCCl)c1cccc(S)c1 + hydrogen chloride (Cl)	chlorination of a saturated carbon	-123
CC1CCCCC1Cl + water (O) → CC1CCCCC1O + hydrogen chloride (Cl)	exchange of chlorine for hydroxyl	25
CC1CCCCC1Cl → CC1=CCCCC1 + hydrogen chloride (Cl)	loss of hydrogen chloride	63
C=CC(S)CC(C=C)C(=O)O + 1,3-butadiene (C=CC=C) → C=CC(S)CC(C(=O)O)C1CC=CCC1	Diels-Alder reaction with 1,3-butadiene	-168
C=CC(S)CC(C=C)C(=O)O + hydrogen ([H][H]) → C=CC(S)CC(CC)C(=O)O	hydrogenation of the C=C bond	-126
CCC1CCCC(F)N1 + chlorine (ClCl) → CCC1CCCC(F)(Cl)N1 + hydrogen chloride (Cl)	chlorination of a saturated carbon	-138
CCC1CCCC(F)N1 + methane (C) → ethane (CC) + CC1CCCC(F)N1	exchange of groups with methane	9